Conformers (computed, gas phase, atoms numbered as in the SMILES, hydrogens last, from a machine-learned potential, ±0.1 kcal/mol)

CC(C)(C)C/C=C\CN:

{"conformer": "1", "shape": "C1-C2-C5-C6 -63°; C2-C5-C6-C7 106°; C6-C7-C8-N9 -116°; C7-C8-N9-H25 -61°", "delta_e_kcal_per_mol": 0.00}
{"conformer": "2", "shape": "C1-C2-C5-C6 -66°; C2-C5-C6-C7 101°; C6-C7-C8-N9 129°; C7-C8-N9-H25 177°", "delta_e_kcal_per_mol": 0.06}
{"conformer": "3", "shape": "C1-C2-C5-C6 68°; C2-C5-C6-C7 -100°; C6-C7-C8-N9 121°; C7-C8-N9-H25 175°", "delta_e_kcal_per_mol": 1.15}
{"conformer": "4", "shape": "C1-C2-C5-C6 65°; C2-C5-C6-C7 -101°; C6-C7-C8-N9 -124°; C7-C8-N9-H25 -173°", "delta_e_kcal_per_mol": 1.34}

CCOC(=O)NCOC(C)=O:

{"conformer": "1", "shape": "C1-C2-O3-C4 82°; C2-O3-C4-O5 2°; O3-C4-N6-C7 -170°; C4-N6-C7-O8 87°; N6-C7-O8-C9 69°", "delta_e_kcal_per_mol": 0.00}
{"conformer": "2", "shape": "C1-C2-O3-C4 -179°; C2-O3-C4-O5 1°; O3-C4-N6-C7 -169°; C4-N6-C7-O8 85°; N6-C7-O8-C9 69°", "delta_e_kcal_per_mol": 0.05}
{"conformer": "3", "shape": "C1-C2-O3-C4 83°; C2-O3-C4-O5 1°; O3-C4-N6-C7 14°; C4-N6-C7-O8 80°; N6-C7-O8-C9 71°", "delta_e_kcal_per_mol": 1.38}
{"conformer": "4", "shape": "C1-C2-O3-C4 180°; C2-O3-C4-O5 -1°; O3-C4-N6-C7 14°; C4-N6-C7-O8 80°; N6-C7-O8-C9 71°", "delta_e_kcal_per_mol": 1.43}
{"conformer": "5", "shape": "C1-C2-O3-C4 83°; C2-O3-C4-O5 2°; O3-C4-N6-C7 -168°; C4-N6-C7-O8 81°; N6-C7-O8-C9 -179°", "delta_e_kcal_per_mol": 2.39}

CS[C@@H]1[C@H]2[C@H](C=O)[C@@H]12:

{"conformer": "1", "shape": "C1-S2-C3-C4 154°; C4-C5-C6-O7 148°", "delta_e_kcal_per_mol": 0.00}
{"conformer": "2", "shape": "C1-S2-C3-C4 -83°; C4-C5-C6-O7 -31°", "delta_e_kcal_per_mol": 0.75}
{"conformer": "3", "shape": "C1-S2-C3-C4 46°; C4-C5-C6-O7 -33°", "delta_e_kcal_per_mol": 2.02}

OCSc1ccc2ccnc(Sc3nnsc3C(F)F)c2c1:

{"conformer": "1", "shape": "H23-O1-C2-S3 117°; O1-C2-S3-C4 -79°; C2-S3-C4-C5 -146°; N10-C11-S12-C13 112°; C11-S12-C13-N14 113°; hydrogen bond O1-H···N14 2.03 Å", "delta_e_kcal_per_mol": 0.00}
{"conformer": "2", "shape": "H23-O1-C2-S3 -54°; O1-C2-S3-C4 -71°; C2-S3-C4-C5 -169°; N10-C11-S12-C13 18°; C11-S12-C13-N14 110°", "delta_e_kcal_per_mol": 1.11}
{"conformer": "3", "shape": "H23-O1-C2-S3 53°; O1-C2-S3-C4 72°; C2-S3-C4-C5 164°; N10-C11-S12-C13 19°; C11-S12-C13-N14 111°", "delta_e_kcal_per_mol": 1.20}
{"conformer": "4", "shape": "H23-O1-C2-S3 -53°; O1-C2-S3-C4 -70°; C2-S3-C4-C5 -176°; N10-C11-S12-C13 116°; C11-S12-C13-N14 120°", "delta_e_kcal_per_mol": 1.44}

CC(C)C=C=CN:

{"conformer": "1", "shape": "C1-C2-C4-C5 2°; C5-C6-N7-H17 141°", "delta_e_kcal_per_mol": 0.00}
{"conformer": "2", "shape": "C1-C2-C4-C5 122°; C5-C6-N7-H17 17°", "delta_e_kcal_per_mol": 0.03}
{"conformer": "3", "shape": "C1-C2-C4-C5 -116°; C5-C6-N7-H17 -141°", "delta_e_kcal_per_mol": 0.44}

O=C(CB(O)O)O/N=C/Cc1ccccc1:

{"conformer": "1", "shape": "O1-C2-C3-B4 -2°; C2-C3-B4-O5 1°; C3-B4-O5-H19 0°; C3-B4-O6-H20 -180°; O1-C2-O7-N8 -180°; hydrogen bond O5-H···O1 1.87 Å", "delta_e_kcal_per_mol": 0.00}
{"conformer": "2", "shape": "O1-C2-C3-B4 121°; C2-C3-B4-O5 146°; C3-B4-O5-H19 -176°; C3-B4-O6-H20 3°; O1-C2-O7-N8 -167°", "delta_e_kcal_per_mol": 2.26}
{"conformer": "3", "shape": "O1-C2-C3-B4 116°; C2-C3-B4-O5 142°; C3-B4-O5-H19 -15°; C3-B4-O6-H20 -179°; O1-C2-O7-N8 -178°", "delta_e_kcal_per_mol": 2.62}